Proton affinities, calculated (gas phase, 298.15 K, machine-learned potential, ±1.9 kJ/mol)

OCCC(O)CS:

| ion formed | atom | proton affinity (kJ/mol) |
| --- | --- | --- |
| OCCC([OH2+])CS | O | 873 |
| OCCC(O)C[SH2+] | S | 839 |

C[Si](C)(C)CC(N)=S:

| ion formed | atom | proton affinity (kJ/mol) |
| --- | --- | --- |
| C[Si](C)(C)CC(N)=[SH+] | S | 918 |